**Calculated bonds broken and formed (isolated molecules, 298.15 K, bond dissociation enthalpies in kJ/mol, ±2 kJ/mol)**

OC(Cl)c1ccco1 + F (hydrogen fluoride) -> FC(Cl)c1ccco1 + O (water)
Broken: C-O in OC(Cl)c1ccco1 340.9, F-H in F (hydrogen fluoride) 570.3
Formed: C-F in FC(Cl)c1ccco1 400.1, O-H in O (water) 496.4
ΔH = 911.2 - 896.5 = 14.7 kJ/mol

[SiH3]c1ccccc1 (silylbenzene) + BrBr (bromine) -> [SiH3]c1cccc(Br)c1 + Br (hydrogen bromide)
Broken: C-H in [SiH3]c1ccccc1 (silylbenzene) 470.2, Br-Br in BrBr (bromine) 192.5
Formed: C-Br in [SiH3]c1cccc(Br)c1 342.5, H-Br in Br (hydrogen bromide) 364.7
ΔH = 662.7 - 707.2 = -44.5 kJ/mol